Geometry and vibrations, computed (isolated molecules, Å, at the energy minimum)

O[C@H]1CC[C@H](c2ccco2)CC1, C10H14O2

26
O[C@H]1CC[C@H](c2ccco2)CC1
H 0.6639 0.3380 1.6058
H -0.0039 2.6249 -2.3699
C -0.3000 0.5945 1.1583
C 0.8655 1.2215 -0.9618
H 0.0233 -1.2484 -1.7538
C -0.2046 0.3852 -0.3573
H -2.0807 -1.6799 -0.4795
C -1.1855 -1.7297 1.4522
C 0.8640 2.2249 -1.8761
H 0.9658 -1.4129 -0.2829
C -1.1112 -1.9475 -0.0503
C -0.0063 -1.1014 -0.6736
H -1.1461 0.7115 -0.8099
H -0.9422 -3.0058 -0.2649
C 2.9538 1.8426 -1.2139
H -2.1458 -3.3796 1.8397
H -0.4790 1.6486 1.3724
H 2.6136 3.4009 -2.6854
O 2.1431 0.9759 -0.5463
H 4.0020 1.7703 -0.9920
C -1.4012 -0.2643 1.7691
H -2.3750 0.0289 1.3677
C 2.2292 2.6311 -2.0408
H -0.2369 -2.0498 1.9036
H -1.4431 -0.1308 2.8501
O -2.2628 -2.4487 2.0394

Harmonic vibrations (cm^-1): 48, 68, 95, 183, 225, 269, 278, 310, 322, 367, 454, 477, 478, 551, 610, 702, 744, 769, 800, 814, 822, 874, 892, 902, 914, 948, 981, 990, 1028, 1044, 1068, 1094, 1104, 1111, 1137, 1152, 1182, 1215, 1230, 1257, 1266, 1289, 1296, 1324, 1329, 1345, 1357, 1372, 1400, 1407, 1422, 1446, 1489, 1495, 1501, 1510, 1554, 1642, 2977, 3023, 3027, 3033, 3036, 3040, 3070, 3086, 3090, 3096, 3256, 3267, 3292, 3837
Zero-point energy: 6.142 eV
Entropy at 298.15 K (vibrations below 60 cm^-1 counted as 60): 425.8 J/(mol K)
Rotational constants (GHz): 2.931, 0.452, 0.440

cyclohexanol (OC1CCCCC1), C6H12O

19
OC1CCCCC1
H 1.0928 -1.3654 -2.0205
H 0.3787 -0.9256 2.2041
H -1.5931 -0.2649 0.9024
C 0.7943 -1.3810 0.1209
H -1.5100 1.7270 -0.5533
C 0.9218 -0.6523 -1.2129
H -1.1810 -0.4868 -1.6218
H 1.7032 -1.9439 0.3355
H 0.2220 1.8693 -0.2654
H -1.6793 1.8555 1.8743
C -0.3229 0.1809 -1.4998
C -0.7333 0.4157 0.9652
H 1.3476 0.2867 1.3769
H 1.7939 0.0071 -1.1792
H -0.2122 0.7258 -2.4377
C 0.5079 -0.4029 1.2563
O -0.9115 1.3104 2.0567
C -0.5997 1.1540 -0.3571
H -0.0194 -2.1094 0.0556

Harmonic vibrations (cm^-1): 161, 227, 268, 334, 342, 405, 455, 471, 555, 799, 806, 862, 903, 906, 942, 996, 1048, 1064, 1085, 1111, 1116, 1162, 1189, 1260, 1287, 1290, 1303, 1345, 1355, 1373, 1386, 1387, 1406, 1445, 1488, 1492, 1495, 1500, 1514, 2972, 3019, 3021, 3022, 3027, 3036, 3068, 3078, 3080, 3085, 3095, 3838
Zero-point energy: 4.766 eV
Entropy at 298.15 K (vibrations below 60 cm^-1 counted as 60): 336.5 J/(mol K)
Rotational constants (GHz): 4.343, 2.256, 1.630

OC[C@H]1CC[C@@H](Br)CC1, C7H13BrO

22
OC[C@H]1CC[C@@H](Br)CC1
C -0.8459 1.2456 -1.5060
H 1.8531 -0.3841 1.7695
H -0.7400 -0.7610 -2.1534
H 1.4432 -1.3352 -1.1719
C 0.9260 -0.4334 -0.8382
C 1.1397 -1.1821 1.5352
H -1.1175 0.3450 1.8322
C -1.5323 1.0305 -0.1682
H 0.1523 1.3383 1.1320
H 1.6887 0.3313 -0.6686
H 0.5126 0.2588 -2.8512
C 0.1813 -0.7016 0.4669
H -1.5640 1.5165 -2.2748
H -2.0431 1.9418 0.1396
H 1.7022 -2.0446 1.1644
H -0.5468 -1.5036 0.2963
H 0.9916 -1.8194 3.3728
H -2.3014 0.2674 -0.3313
O 0.3856 -1.5356 2.6875
C -0.0259 0.0394 -1.9304
C -0.5722 0.5488 0.9122
Br 0.3129 2.8371 -1.4146

Harmonic vibrations (cm^-1): 62, 110, 161, 187, 224, 252, 323, 327, 380, 430, 462, 504, 535, 697, 794, 814, 873, 916, 943, 973, 978, 1050, 1067, 1098, 1101, 1109, 1132, 1175, 1200, 1216, 1248, 1268, 1294, 1304, 1330, 1347, 1358, 1382, 1395, 1396, 1414, 1458, 1476, 1487, 1491, 1505, 1525, 2993, 3004, 3012, 3016, 3031, 3034, 3039, 3078, 3095, 3096, 3107, 3114, 3860
Zero-point energy: 5.285 eV
Entropy at 298.15 K (vibrations below 60 cm^-1 counted as 60): 405.6 J/(mol K)
Rotational constants (GHz): 2.315, 0.552, 0.540

OC[C@H]1CC[C@H](C2CC2)CC1, C10H18O

29
OC[C@H]1CC[C@H](C2CC2)CC1
C 0.4039 0.9524 0.8930
H 0.6650 -1.4069 -1.6134
H 1.9584 0.7384 -2.9668
H 1.0432 -1.6246 0.0866
O -3.1319 -2.4063 1.3990
C 2.7005 1.9931 -1.2894
H -1.2840 -2.3618 -0.3652
C 0.4222 -1.0513 -0.6101
H -1.3050 1.0644 2.2109
H -3.1156 -0.5785 2.3839
H 0.2080 0.9813 -1.2367
H -3.4950 -0.5006 0.6529
H -1.6878 1.2684 0.5078
H -4.0616 -2.5470 1.5804
H -0.8313 -1.3359 1.8327
H 2.9263 0.1541 -0.0962
H 3.6486 2.3831 -0.9522
H 1.9379 2.7389 -1.4631
H -1.6699 -0.7845 -1.0369
C -1.0482 -1.3006 -0.2958
C -1.0661 0.7003 1.2088
H 0.6327 2.0181 0.9569
C 0.7884 0.4257 -0.4877
C 2.7131 0.7892 -2.1952
C 2.2478 0.6581 -0.7749
H 1.0249 0.4497 1.6423
C -1.4156 -0.7802 1.0904
H 3.6694 0.3694 -2.4669
C -2.8782 -1.0067 1.4048

Harmonic vibrations (cm^-1): 60, 76, 118, 143, 178, 222, 236, 250, 278, 345, 423, 428, 442, 470, 494, 566, 774, 798, 804, 830, 856, 887, 911, 934, 960, 964, 1002, 1008, 1039, 1049, 1068, 1072, 1079, 1099, 1125, 1137, 1140, 1175, 1201, 1204, 1224, 1234, 1246, 1266, 1282, 1291, 1319, 1327, 1333, 1346, 1380, 1389, 1390, 1410, 1437, 1457, 1473, 1486, 1491, 1496, 1505, 1519, 1524, 2981, 2988, 3000, 3003, 3011, 3013, 3018, 3034, 3061, 3068, 3071, 3096, 3138, 3139, 3145, 3224, 3237, 3863
Zero-point energy: 7.238 eV
Entropy at 298.15 K (vibrations below 60 cm^-1 counted as 60): 435.0 J/(mol K)
Rotational constants (GHz): 3.108, 0.500, 0.452

OC[C@H]1CC[C@@H]([C@@H]2CO2)CC1, C9H16O2

27
OC[C@H]1CC[C@@H]([C@@H]2CO2)CC1
H 1.2007 3.6419 0.6754
H 0.7669 -4.0532 -0.9310
H 0.5468 -0.5319 2.1940
H -2.0251 1.2468 -0.5254
H -0.1709 1.6490 1.0319
H 2.0508 0.6400 0.6458
H -1.0539 0.1075 -1.4367
H -1.3039 -2.9872 -0.7551
H 0.7248 1.9413 -1.8819
C -0.3528 -2.5217 -0.4781
H -1.9494 -0.1819 1.4681
C 0.7209 -0.9642 1.2048
C 0.0429 1.1785 0.0654
H -2.5634 -1.1104 0.1143
O -0.2824 3.4778 -0.8392
H -0.8898 -2.3285 1.5454
C 1.0779 3.5036 -0.3921
C -1.2327 0.5029 -0.4318
C -1.6697 -0.6198 0.5064
C 0.4746 2.2644 -0.8743
H 1.7555 4.0609 -1.0259
O 0.6134 -3.5145 -0.1541
H 1.5125 -1.7046 1.3112
C -0.5670 -1.6531 0.7490
H 1.4288 -0.2691 -0.7156
C 1.1553 0.1502 0.2576
H -0.0108 -1.9249 -1.3282

Harmonic vibrations (cm^-1): 58, 67, 102, 169, 182, 205, 252, 290, 327, 342, 414, 422, 467, 499, 514, 627, 796, 803, 824, 852, 886, 916, 948, 964, 974, 990, 1012, 1063, 1084, 1090, 1109, 1118, 1128, 1156, 1166, 1176, 1195, 1218, 1232, 1261, 1275, 1283, 1303, 1318, 1331, 1354, 1371, 1380, 1389, 1394, 1408, 1459, 1464, 1487, 1494, 1498, 1508, 1531, 1535, 3004, 3009, 3019, 3022, 3025, 3028, 3039, 3054, 3069, 3069, 3082, 3101, 3106, 3109, 3201, 3861
Zero-point energy: 6.601 eV
Entropy at 298.15 K (vibrations below 60 cm^-1 counted as 60): 430.8 J/(mol K)
Rotational constants (GHz): 2.533, 0.561, 0.521

OC[C@H]1CC[C@@H](CCl)CC1, C8H15ClO

25
OC[C@H]1CC[C@@H](CCl)CC1
H -1.0912 -1.8837 -0.7541
H 1.1238 0.1341 2.1094
H -2.4858 0.8694 -0.8252
C -0.4837 -0.9970 -0.5808
C 2.1513 0.6325 -1.1191
C 1.1559 0.6918 1.1701
H 0.8919 -2.0277 0.6999
H 1.3882 -2.0038 -0.9820
C 0.9360 -1.4007 -0.1947
Cl 3.1143 -0.2921 -2.3117
H -2.9489 0.9405 0.8855
H 1.2616 0.9648 -1.6455
O -3.3301 -0.8681 -0.0604
H -0.4756 -0.4388 -1.5234
C 1.8250 -0.1953 0.1135
H 2.7758 -0.5532 0.5151
H -0.7109 1.6772 1.5989
C -1.1315 -0.1327 0.4970
H -0.2555 1.7393 -0.0912
H 2.7495 1.5007 -0.8544
H -1.2111 -0.7291 1.4131
C -0.2682 1.0908 0.7909
C -2.5300 0.2945 0.1073
H -4.2132 -0.5950 -0.3110
H 1.7624 1.5815 1.3529

Harmonic vibrations (cm^-1): 49, 96, 109, 184, 195, 228, 253, 268, 339, 389, 397, 438, 471, 514, 622, 774, 789, 798, 828, 901, 924, 954, 964, 983, 1012, 1058, 1071, 1103, 1114, 1118, 1142, 1173, 1195, 1212, 1248, 1268, 1283, 1296, 1302, 1331, 1346, 1358, 1377, 1390, 1394, 1402, 1417, 1459, 1484, 1490, 1498, 1500, 1513, 1524, 2987, 3005, 3014, 3020, 3026, 3031, 3035, 3050, 3064, 3073, 3088, 3092, 3103, 3150, 3861
Zero-point energy: 6.084 eV
Entropy at 298.15 K (vibrations below 60 cm^-1 counted as 60): 422.7 J/(mol K)
Rotational constants (GHz): 2.163, 0.550, 0.497